Tautomeric equilibria (calculated, gas phase, 298.15 K, ±0.3 to 0.7 kcal/mol)

tautomer A: tautomer B; ΔH (A to B) (kcal/mol); ΔG (A to B) (kcal/mol); B at equilibrium (%)
- C[Si](C)(C)C=C(O)C=[N+]=[N-]: C[Si](C)(C)CC(=O)C=[N+]=[N-]; -16.5; -16.4; >99
- OC1=C(C2CO2)C(c2ccc(F)cc2)N1: O=C1NC(c2ccc(F)cc2)C1C1CO1; -29.2; -29.1; >99
- OC1=NC(c2ccc(F)cc2)C1C1CO1: O=C1NC(c2ccc(F)cc2)C1C1CO1; -16.4; -16.3; >99
- C=C(O)N=CCc1nnsn1: CC(=O)NC=Cc1nnsn1; -30.4; -30.5; >99
- C=C(O)N=CC=C1N=NSN1: CC(=O)NC=Cc1nnsn1; -45.2; -45.9; >99
- C=C(O)NC=Cc1nnsn1: CC(=O)NC=Cc1nnsn1; -24.0; -24.6; >99
- C=C(O)OC(CC#CC)OC: CC#CCC(OC)OC(C)=O; -26.9; -28.0; >99
- [O-][N+](O)=C1CCCC(Cc2ccccc2)N1: O=[N+]([O-])C1CCCC(Cc2ccccc2)N1; -7.2; -7.0; >99
- CCOC(O)=C(O)Cc1ccccc1: CCOC(=O)C(O)Cc1ccccc1; -26.6; -25.8; >99
- CCOC(O)C(=O)Cc1ccccc1: CCOC(=O)C(O)Cc1ccccc1; -14.5; -14.0; >99
- CCOC(O)C(O)=Cc1ccccc1: CCOC(=O)C(O)Cc1ccccc1; -23.1; -22.5; >99
- OC1=C(OC(F)(F)F)CN1: O=C1NCC1OC(F)(F)F; -30.8; -30.8; >99
- OC1=NCC1OC(F)(F)F: O=C1NCC1OC(F)(F)F; -14.8; -15.1; >99
- COCC(O)C=N: COCC(=O)CN; -5.4; -6.6; >99
- COCC(O)=CN: COCC(=O)CN; -4.8; -6.0; >99
- COC=C(O)CN: COCC(=O)CN; -7.4; -8.2; >99